Conformers (calculated, gas phase, atoms numbered as in the SMILES, hydrogens last, ±0.1 kcal/mol)

CC(=O)[C@H]1C(=O)N[C@H]1c1ccc(Cl)cc1

conformer,shape,ΔE (kcal/mol)
1,C1-C2-C4-C5 -4°; N7-C8-C9-C10 12°,0.00
2,C1-C2-C4-C5 -14°; N7-C8-C9-C10 178°,0.00
3,C1-C2-C4-C5 171°; N7-C8-C9-C10 -153°,0.88

CC(=O)[C@H]1C(=O)N[C@@H]1c1ccc(Cl)cc1

conformer,shape,ΔE (kcal/mol)
1,C1-C2-C4-C5 74°; N7-C8-C9-C10 153°,0.00
2,C1-C2-C4-C5 74°; N7-C8-C9-C10 -20°,0.01
3,C1-C2-C4-C5 75°; N7-C8-C9-C10 -35°,0.05

CC(=O)[C@H]1C(=O)N[C@@H]1c1ccc(F)cc1

conformer,shape,ΔE (kcal/mol)
1,C1-C2-C4-C5 75°; N7-C8-C9-C10 156°,0.00
2,C1-C2-C4-C5 76°; N7-C8-C9-C10 -33°,0.03

CC(=O)[C@H]1NC(=O)[C@H]1C(F)F

conformer,shape,ΔE (kcal/mol)
1,C1-C2-C4-N5 -178°; C6-C8-C9-F10 63°,0.00
2,C1-C2-C4-N5 -174°; C6-C8-C9-F10 177°,0.05
3,C1-C2-C4-N5 161°; C6-C8-C9-F10 -78°,0.75
4,C1-C2-C4-N5 11°; C6-C8-C9-F10 -74°,1.23
5,C1-C2-C4-N5 0°; C6-C8-C9-F10 58°,1.73

18
CC(=O)[C@H]1NC(=O)[C@H]1C(F)F conformer 1, 0.00 kcal/mol
C -0.878 2.105 -0.339
C -1.215 0.753 0.221
O -2.327 0.280 0.188
C -0.112 0.017 0.970
N -0.514 -1.303 1.446
C 0.374 -1.995 0.667
O 0.550 -3.157 0.432
C 1.046 -0.687 0.194
C 1.165 -0.566 -1.297
F -0.060 -0.542 -1.878
F 1.788 0.599 -1.634
H -0.742 2.803 0.489
H 0.049 2.079 -0.906
H -1.696 2.449 -0.964
H 0.255 0.672 1.763
H -1.439 -1.583 1.734
H 2.027 -0.534 0.639
H 1.730 -1.392 -1.725

18
CC(=O)[C@H]1NC(=O)[C@H]1C(F)F conformer 2, 0.05 kcal/mol
C -1.778 1.002 1.021
C -1.136 -0.347 0.851
O -1.771 -1.375 0.812
C 0.383 -0.407 0.824
N 0.917 -1.726 0.508
C 1.543 -1.339 -0.646
O 2.119 -1.925 -1.518
C 1.193 0.144 -0.390
C 0.486 0.805 -1.535
F 0.147 2.084 -1.213
F -0.669 0.151 -1.824
H -2.627 0.909 1.693
H -2.139 1.336 0.050
H -1.076 1.745 1.394
H 0.741 -0.010 1.778
H 0.516 -2.620 0.742
H 2.056 0.745 -0.110
H 1.097 0.827 -2.435

18
CC(=O)[C@H]1NC(=O)[C@H]1C(F)F conformer 3, 0.75 kcal/mol
C -1.997 1.001 -0.904
C -1.205 -0.222 -0.550
O -1.145 -1.206 -1.252
C -0.462 -0.185 0.780
N -0.080 -1.488 1.304
C 1.271 -1.309 1.150
O 2.217 -2.026 1.295
C 1.062 0.153 0.691
C 1.630 0.452 -0.669
F 2.965 0.619 -0.566
F 1.109 1.629 -1.128
H -2.857 1.070 -0.235
H -1.395 1.897 -0.761
H -2.340 0.936 -1.931
H -1.000 0.437 1.495
H -0.604 -2.349 1.299
H 1.402 0.906 1.398
H 1.430 -0.315 -1.416

18
CC(=O)[C@H]1NC(=O)[C@H]1C(F)F conformer 4, 1.23 kcal/mol
C 0.554 1.427 -1.721
C -0.461 1.222 -0.638
O -0.950 2.127 0.001
C -0.915 -0.195 -0.323
N -0.163 -1.297 -0.918
C 0.161 -1.901 0.274
O 0.710 -2.928 0.544
C -0.508 -0.757 1.071
C 0.405 0.097 1.908
F 0.799 -0.595 2.999
F 1.525 0.404 1.192
H 1.478 0.920 -1.446
H 0.729 2.489 -1.856
H 0.206 0.982 -2.654
H -1.992 -0.244 -0.489
H -0.184 -1.690 -1.845
H -1.346 -1.095 1.676
H -0.049 1.033 2.227

CC(=O)[C@H]1NC(=O)[C@H]1Cc1ccccc1

conformer,shape,ΔE (kcal/mol)
1,C1-C2-C4-N5 5°; C6-C8-C9-C10 51°; C8-C9-C10-C11 -66°,0.00
2,C1-C2-C4-N5 158°; C6-C8-C9-C10 167°; C8-C9-C10-C11 -126°,0.31
3,C1-C2-C4-N5 178°; C6-C8-C9-C10 59°; C8-C9-C10-C11 -62°,1.93
4,C1-C2-C4-N5 171°; C6-C8-C9-C10 -82°; C8-C9-C10-C11 85°,2.06

CC(=O)C[C@H]1C(=O)N[C@H]1C(C)=O

conformer,shape,ΔE (kcal/mol)
1,C1-C2-C4-C5 -174°; C2-C4-C5-C6 -173°; N8-C9-C10-C11 -148°,0.00
2,C1-C2-C4-C5 -175°; C2-C4-C5-C6 -47°; N8-C9-C10-C11 -22°,0.81
3,C1-C2-C4-C5 175°; C2-C4-C5-C6 -44°; N8-C9-C10-C11 -23°,0.82